One bond to hydrogen stretched or pressed, computed positions (Å) and forces (eV/Å, ±0.009). Atoms in the order of the SMILES, hydrogens last

| molecule | bond | relaxed length (Å) | length (Å) | force on H, away from its neighbour (eV/Å) | energy above the relaxed shape (eV) |
| --- | --- | --- | --- | --- | --- |
| C/C(=C/OC(F)(F)F)c1ccc(C)cc1 | C1–H17 | 1.088 | 0.957 | 6.447 | 0.370 |
| CC(=O)/C=C\C=C/c1ccc(C)cc1 | C1–H16 | 1.091 | 1.004 | 3.711 | 0.149 |
| FC[C@@H]1C[C@H]1/C=C/Oc1ccccc1 | C3–H17 | 1.081 | 0.950 | 6.697 | 0.385 |
| O=[N+]([O-])[SiH2]OCc1ccco1 | Si4–H13 | 1.465 | 1.905 | -3.363 | 1.019 |

## C/C(=C/OC(F)(F)F)c1ccc(C)cc1

26
positions, forces
C 0.123 -2.638 -1.270 3.975 4.604 0.834
C -0.543 -1.486 -0.569 0.096 0.097 0.018
C -1.864 -1.566 -0.391 0.018 -0.029 -0.010
O -2.589 -0.557 0.235 -0.014 -0.020 0.002
C -3.916 -0.586 0.019 -0.004 -0.013 -0.012
F -4.476 -1.724 0.441 0.013 0.011 -0.001
F -4.457 0.416 0.682 -0.007 0.018 0.010
F -4.224 -0.461 -1.272 0.005 -0.005 0.000
C 0.298 -0.350 -0.139 -0.027 0.015 0.009
C 0.013 0.402 1.005 0.019 -0.008 -0.025
C 0.839 1.449 1.391 0.004 0.019 0.012
C 1.972 1.791 0.655 0.002 -0.022 -0.014
C 2.846 2.942 1.060 -0.020 0.023 -0.017
C 2.263 1.034 -0.479 0.009 0.016 0.013
C 1.448 -0.021 -0.866 -0.016 -0.012 -0.001
H 0.502 -2.340 -2.248 0.068 0.082 0.035
H -0.492 -3.359 -1.405 -4.166 -4.840 -0.887
H 0.968 -3.006 -0.689 0.048 0.079 0.002
H -2.445 -2.420 -0.703 -0.011 0.003 -0.004
H -0.849 0.160 1.605 -0.012 -0.002 0.013
H 0.600 2.008 2.286 0.001 -0.002 0.001
H 2.687 3.205 2.104 0.002 0.004 0.013
H 2.629 3.825 0.457 0.003 -0.017 0.009
H 3.899 2.702 0.924 0.014 -0.004 -0.004
H 3.142 1.267 -1.065 0.001 0.001 -0.002
H 1.710 -0.589 -1.747 0.001 0.002 0.004

## CC(=O)/C=C\C=C/c1ccc(C)cc1

28
positions, forces
C 3.444 -2.249 -3.691 2.544 0.585 2.299
C 2.858 -2.068 -2.312 0.105 -0.009 0.061
O 3.176 -2.800 -1.392 -0.031 0.023 -0.004
C 1.893 -0.955 -2.177 0.004 -0.021 -0.010
C 1.335 -0.516 -1.028 -0.015 -0.003 -0.006
C 1.610 -0.996 0.311 0.017 -0.004 0.035
C 0.902 -0.641 1.404 0.020 0.003 -0.037
C -0.331 0.152 1.448 -0.025 -0.012 -0.018
C -1.352 0.010 0.505 0.016 -0.017 0.011
C -2.511 0.774 0.589 -0.002 -0.001 -0.013
C -2.693 1.697 1.614 -0.004 0.016 0.033
C -3.950 2.514 1.718 0.014 -0.006 0.002
C -1.681 1.825 2.570 -0.022 -0.005 -0.038
C -0.528 1.060 2.496 0.013 0.007 0.030
H 3.962 -1.339 -3.998 0.053 -0.003 0.057
H 2.709 -2.410 -4.355 -2.717 -0.599 -2.456
H 4.133 -3.086 -3.692 0.057 0.016 0.049
H 1.632 -0.445 -3.096 -0.004 0.005 0.000
H 0.641 0.312 -1.106 -0.001 0.005 -0.002
H 2.466 -1.643 0.433 -0.014 0.008 -0.004
H 1.281 -0.968 2.366 -0.003 -0.003 0.010
H -1.253 -0.729 -0.278 -0.003 0.002 -0.005
H -3.290 0.639 -0.151 0.001 0.006 0.006
H -3.719 3.574 1.814 -0.002 -0.002 0.000
H -4.531 2.224 2.594 0.005 0.002 -0.008
H -4.577 2.380 0.839 -0.001 0.001 0.001
H -1.804 2.529 3.383 0.000 0.007 0.013
H 0.240 1.171 3.250 -0.005 -0.001 -0.005

## FC[C@@H]1C[C@H]1/C=C/Oc1ccccc1

27
positions, forces
F 1.683 -2.537 3.227 -0.024 0.009 0.015
C 2.356 -3.160 2.182 0.130 0.042 -0.003
C 1.594 -3.019 0.911 5.796 2.954 0.112
C 2.373 -2.982 -0.374 0.021 0.046 0.038
C 1.710 -1.729 0.140 0.096 0.008 0.023
C 0.527 -1.201 -0.558 -0.016 -0.077 0.010
C 0.277 0.098 -0.685 -0.002 0.065 -0.009
O -0.783 0.538 -1.435 -0.011 0.003 0.001
C -1.426 1.672 -1.010 -0.013 0.005 -0.024
C -2.163 2.356 -1.974 0.030 -0.028 0.025
C -2.864 3.496 -1.616 -0.009 0.021 0.007
C -2.829 3.964 -0.304 -0.012 -0.002 -0.001
C -2.096 3.270 0.648 -0.016 0.027 0.005
C -1.395 2.116 0.306 0.015 -0.015 -0.001
H 3.337 -2.689 2.097 0.002 -0.018 0.011
H 2.485 -4.206 2.462 -0.008 0.004 0.001
H 0.746 -3.447 0.891 -5.974 -3.021 -0.171
H 3.449 -3.047 -0.314 -0.005 0.016 -0.006
H 1.935 -3.454 -1.241 -0.010 -0.012 0.002
H 2.368 -0.985 0.573 -0.004 -0.007 -0.022
H -0.165 -1.909 -0.999 0.007 0.012 0.001
H 0.911 0.874 -0.272 -0.003 -0.013 0.001
H -2.171 1.980 -2.986 -0.003 -0.003 -0.016
H -3.437 4.024 -2.366 0.007 0.003 0.010
H -3.375 4.855 -0.029 0.008 -0.008 -0.002
H -2.074 3.617 1.672 0.004 -0.008 -0.006
H -0.852 1.563 1.059 -0.001 -0.002 -0.001

## O=[N+]([O-])[SiH2]OCc1ccco1

18
positions, forces
O 0.417 2.245 -1.506 -0.019 -0.062 -0.010
N 1.166 1.326 -1.835 0.140 0.009 0.076
O 2.359 1.464 -2.106 -0.079 -0.004 -0.023
Si 0.556 -0.417 -1.938 1.615 -1.424 2.231
O -1.038 -0.436 -1.714 0.160 -0.044 -0.017
C -1.708 -0.002 -0.518 -0.006 0.043 0.093
C -0.868 -0.173 0.688 0.004 -0.048 -0.048
C -0.102 0.689 1.407 0.009 -0.010 0.035
C 0.564 -0.098 2.398 -0.010 0.043 -0.013
C 0.154 -1.374 2.198 0.002 -0.045 -0.033
O -0.720 -1.444 1.161 -0.030 0.038 0.041
H 0.829 -0.822 -3.312 0.048 -0.063 0.045
H 1.597 -1.308 -0.615 -1.828 1.570 -2.346
H -2.618 -0.591 -0.447 -0.002 -0.012 -0.010
H -1.956 1.051 -0.632 -0.001 -0.012 -0.007
H -0.018 1.747 1.234 0.003 0.014 0.002
H 1.252 0.240 3.153 -0.003 -0.003 -0.007
H 0.376 -2.304 2.688 -0.003 0.012 -0.008